## Calculated isomers (isolated molecules, 298.15 K)

### C11H13N3O (±3 kJ/mol)

isomer: ΔH relative to the lowest isomer listed (kJ/mol)
CO/C(Cc1ccncc1)=N/CCC#N: 138
N#CCCC(=O)NCc1ccc(N)cc1: 12
CC#C[C@H](N)C(=O)NCc1ccncc1: 190
N#C[C@H](N)C(=O)NCCc1ccccc1: 44
N#Cc1ccc(C[C@H](CN)C(N)=O)cc1: 0
CN(C)[C@H](Cc1ccc(C#N)cc1)N=O: 334
N#Cc1ccc(CC(=N)OCCN)cc1: 99
N#Cc1ccc([C@H](CN)CC(N)=O)cc1: 10
CO/C(CN)=N/Cc1ccc(C#N)cc1: 142
N#CCNC(=O)NCCc1ccccc1: 16
N#Cc1ccc(CN(C=O)CCN)cc1: 66
N#CCCN(C=O)Cc1ccc(N)cc1: 44

### C8H10N6O (±3 kJ/mol)

CN(c1nccnn1)c1cnoc1CN: 88
c1nnc(N[C@H]2CCc3nnoc3C2)[nH]1: 0

### C7H15NO2 (±0.8 kJ/mol)

CO[C@H]1CCN[C@H](OC)C1: 0
CO[C@H]1CCN[C@@H](OC)C1: 7

### C13H11FS (±1 kJ/mol)

Fc1ccc(C/C=C\c2cccs2)cc1: 8
Fc1ccc(C/C=C/c2cccs2)cc1: 0

### C6H10O4 (±0.8 kJ/mol)

O=C(O)CCO/C=C\CO: 0
O=C(O)CCO/C=C/CO: 1

### C14H21N3OS (±3 kJ/mol)

C#C[C@H]1NC[C@H]2SCC[C@@H](C(=O)NC3CCC3)[C@@H]2N1: 237
C[C@H]1SC[C@@H](C(=O)Nc2ccccc2N(C)C)[C@@H]1N: 0
CC/C(=N/COc1ncsn1)[C@@H]1C[C@@H]2CCC[C@@H]2C1: 88
CSc1cnc(NC[C@H]2CCC[C@H]3CCO[C@H]32)cn1: 57
CC(=O)N[C@H]1CN[C@H]2CN(C#CC3CCC3)CS[C@H]21: 287

### C10H18O (±0.9 kJ/mol)

CO[C@H]1C[C@@H]1/C=C\C(C)(C)C: 17
CO[C@H]1C[C@H]1/C=C/C(C)(C)C: 0
CO[C@H]1C[C@H]1/C=C\C(C)(C)C: 16
CO[C@H]1C[C@@H]1/C=C/C(C)(C)C: 3

### C6H7BrF5NO (±1 kJ/mol)

F[C@H]1CNC[C@@](F)(Br)[C@H]1OC(F)(F)F: 2
F[C@H]1CNC[C@](F)(Br)[C@@H]1OC(F)(F)F: 0
F[C@H]1CNC[C@](F)(Br)[C@H]1OC(F)(F)F: 0
F[C@H]1CNC[C@@](F)(Br)[C@@H]1OC(F)(F)F: 2